Proton affinities, calculated (gas phase, 298.15 K, ±0.6 kcal/mol):

CC(=O)c1cccc(C=O)c1Cl

ion formed: atom; proton affinity (kcal/mol)
CC(=[OH+])c1cccc(C=O)c1Cl: O; 201.7
CC(=O)c1cccc(C=[OH+])c1Cl: O; 198.4

CC(C)(C)c1c(C=O)cccc1C(F)(F)F

CC(C)(C)c1c(C=[OH+])cccc1C(F)(F)F: O; 198.8

CC(C)(C)c1c(CO)cccc1C(N)=O

CC(C)(C)c1c(CO)cccc1C(N)=[OH+]: O; 216.8
CC(C)(C)c1c(C[OH2+])cccc1C(N)=O: O; 195.8

CC(C)(C)c1cccc(CN)c1S

CC(C)(C)c1cccc(C[NH3+])c1S: N; 224.6

CC(C)c1c(O)cccc1O

CC(C)c1c(O)cccc1[OH2+]: O; 185.2

CC(C)c1cccc(C#N)c1CN

CC(C)c1cccc(C#N)c1C[NH3+]: N; 221.0